A relaxed molecule, computed positions (Å). Atoms in the order of the SMILES, hydrogens last

C=CCC[C@H](N)C#N

Double bond: C1=C2
Triple bond: C7#N8

Angles: C1–C2–C3 124°, C2–C3–C4 112°, C3–C4–C5 113°, C4–C5–N6 110°, C4–C5–C7 110°, N6–C5–C7 113°, C5–C7–N8 179°

C5 [C@H]: H16, N6, C7 anticlockwise seen from C4

atom x y z
C1 -0.031 -2.612 -0.221
C2 0.283 -1.728 0.724
C3 -0.593 -0.587 1.139
C4 0.057 0.770 0.871
C5 0.355 1.019 -0.605
N6 1.028 2.299 -0.769
C7 -0.892 0.909 -1.398
N8 -1.872 0.852 -2.011
H9 -0.976 -2.555 -0.747
H10 0.641 -3.414 -0.488
H11 1.242 -1.809 1.229
H12 -1.550 -0.653 0.618
H13 -0.804 -0.657 2.208
H14 -0.591 1.569 1.236
H15 1.007 0.852 1.400
H16 1.022 0.235 -0.965
H17 0.417 3.053 -0.481
H18 1.257 2.460 -1.740